**Conformers, computed (isolated molecules, atoms numbered as in the SMILES, hydrogens last, ±0.4 kJ/mol)**

O=C(CF)[C@]12CCCCC[C@@H]1C[C@H](/N=N/c1cncnc1)N2:

conformer	shape	energy above the lowest (kJ/mol)
1	O1-C2-C3-F4 177°; O1-C2-C5-C6 116°; C12-C13-N14-N15 116°; N14-N15-C16-C17 20°	0.00
2	O1-C2-C3-F4 172°; O1-C2-C5-C6 119°; C12-C13-N14-N15 112°; N14-N15-C16-C17 165°	2.77
3	O1-C2-C3-F4 179°; O1-C2-C5-C6 119°; C12-C13-N14-N15 111°; N14-N15-C16-C17 23°	8.97
4	O1-C2-C3-F4 -19°; O1-C2-C5-C6 105°; C12-C13-N14-N15 111°; N14-N15-C16-C17 -164°	11.64
5	O1-C2-C3-F4 -156°; O1-C2-C5-C6 120°; C12-C13-N14-N15 109°; N14-N15-C16-C17 16°	12.15

O=C(CF)[C@]12CCCCC[C@@H]1C[C@@H](/N=N/c1cncnc1)N2:

conformer	shape	energy above the lowest (kJ/mol)
1	O1-C2-C3-F4 160°; O1-C2-C5-C6 127°; C12-C13-N14-N15 -131°; N14-N15-C16-C17 171°	0.00
2	O1-C2-C3-F4 6°; O1-C2-C5-C6 138°; C12-C13-N14-N15 -126°; N14-N15-C16-C17 -170°	0.20
3	O1-C2-C3-F4 7°; O1-C2-C5-C6 138°; C12-C13-N14-N15 -131°; N14-N15-C16-C17 -19°	0.21
4	O1-C2-C3-F4 -176°; O1-C2-C5-C6 129°; C12-C13-N14-N15 119°; N14-N15-C16-C17 165°	0.44
5	O1-C2-C3-F4 18°; O1-C2-C5-C6 15°; C12-C13-N14-N15 -131°; N14-N15-C16-C17 -16°	6.73

CCCC(=N)c1ccccc1:

conformer	shape	energy above the lowest (kJ/mol)
1	C1-C2-C3-C4 61°; C2-C3-C4-N5 -110°; C3-C4-C6-C7 -164°	0.00
2	C1-C2-C3-C4 -63°; C2-C3-C4-N5 107°; C3-C4-C6-C7 168°	0.10
3	C1-C2-C3-C4 -178°; C2-C3-C4-N5 -104°; C3-C4-C6-C7 10°	0.63
4	C1-C2-C3-C4 -60°; C2-C3-C4-N5 120°; C3-C4-C6-C7 -38°	2.02

C=CCS[C@H]1CC[C@H](CCO)NC1:

conformer	shape	energy above the lowest (kJ/mol)
1	C1-C2-C3-S4 -118°; C2-C3-S4-C5 65°; C3-S4-C5-C6 144°; C7-C8-C9-C10 175°; C8-C9-C10-O11 69°; S4 on C5 axial; C9 on C8 axial; hydrogen bond O11-H···N12 1.96 Å	0.00
2	C1-C2-C3-S4 -115°; C2-C3-S4-C5 62°; C3-S4-C5-C6 67°; C7-C8-C9-C10 -168°; C8-C9-C10-O11 -45°; S4 on C5 equatorial; C9 on C8 equatorial; hydrogen bond O11-H···N12 2.30 Å	0.80
3	C1-C2-C3-S4 -114°; C2-C3-S4-C5 -163°; C3-S4-C5-C6 167°; C7-C8-C9-C10 175°; C8-C9-C10-O11 69°; S4 on C5 axial; C9 on C8 axial; hydrogen bond O11-H···N12 1.96 Å	3.53
4	C1-C2-C3-S4 -114°; C2-C3-S4-C5 63°; C3-S4-C5-C6 71°; C7-C8-C9-C10 -60°; C8-C9-C10-O11 -176°; S4 on C5 equatorial; C9 on C8 equatorial	10.52
5	C1-C2-C3-S4 -8°; C2-C3-S4-C5 -72°; C3-S4-C5-C6 165°; C7-C8-C9-C10 169°; C8-C9-C10-O11 -67°; S4 on C5 equatorial; C9 on C8 equatorial	11.24